Electron affinities of radicals, computed (isolated molecules, 298.15 K, ±2 kJ/mol)

radical: anion; electron affinity (kJ/mol)
- CN(C)C(C)(C)[CH]S(C)(=O)=O: CN(C)C(C)(C)[CH-]S(C)(=O)=O; 201.5
- [CH2]S(=O)(=O)CC(C)(C)N(C)C: [CH2-]S(=O)(=O)CC(C)(C)N(C)C; 213.6